Vibrations of C=C/C=C(/C#CC)C(=O)c1ccc(C#N)cc1, C15H11NO, computed (isolated molecules, harmonic)

Frequencies (harmonic, cm-1): 12, 21, 39, 61, 74, 80, 117, 136, 159, 182, 206, 238, 261, 283, 332, 347, 378, 409, 417, 442, 467, 534, 547, 552, 612, 618, 653, 667, 720, 781, 798, 856, 868, 908, 928, 946, 954, 984, 1000, 1024, 1029, 1044, 1053, 1056, 1127, 1196, 1204, 1218, 1243, 1269, 1316, 1323, 1336, 1364, 1419, 1434, 1455, 1489, 1490, 1541, 1608, 1609, 1656, 1664, 1722, 2281, 2290, 3048, 3122, 3126, 3148, 3157, 3202, 3204, 3210, 3215, 3217, 3247
Zero-point energy: 555.9 kJ/mol
Entropy at 298.15 K (vibrations below 60 cm^-1 counted as 60): 551.7 J/(mol K)
Rotational constants (GHz): 0.710, 0.258, 0.211